Vibrations, calculated (gas phase, harmonic)

**O=C(O)[C@H](CCCO)OC(F)(F)F, C6H9F3O4**

Harmonic vibrations (cm^-1): 38, 60, 71, 77, 85, 164, 176, 203, 229, 256, 280, 334, 372, 434, 458, 492, 518, 624, 628, 681, 707, 744, 817, 837, 847, 871, 929, 958, 1007, 1052, 1071, 1111, 1138, 1189, 1210, 1263, 1288, 1294, 1304, 1320, 1329, 1344, 1397, 1399, 1415, 1436, 1453, 1478, 1487, 1522, 1832, 3041, 3046, 3050, 3090, 3092, 3104, 3113, 3453, 3862
Zero-point energy: 431.1 kJ/mol
Entropy at 298.15 K (vibrations below 60 cm^-1 counted as 60): 479.1 J/(mol K)
Rotational constants (GHz): 1.006, 0.649, 0.535

**O=C(CO)CCC(=O)c1ccco1, C9H10O4**

Harmonic vibrations (cm^-1): 22, 33, 54, 86, 127, 139, 177, 212, 284, 312, 352, 406, 448, 479, 501, 520, 607, 645, 679, 711, 770, 836, 852, 866, 898, 905, 912, 986, 1013, 1031, 1031, 1055, 1109, 1116, 1158, 1188, 1205, 1240, 1262, 1270, 1294, 1316, 1388, 1410, 1424, 1448, 1458, 1464, 1493, 1516, 1621, 1736, 1773, 3010, 3044, 3049, 3063, 3102, 3112, 3265, 3277, 3291, 3722
Zero-point energy: 471.2 kJ/mol
Entropy at 298.15 K (vibrations below 60 cm^-1 counted as 60): 466.8 J/(mol K)
Rotational constants (GHz): 2.244, 0.355, 0.342

**CC(C)(O)CO, C4H10O2**

Harmonic vibrations (cm^-1): 139, 220, 237, 241, 264, 333, 357, 400, 441, 456, 569, 776, 913, 930, 945, 995, 1035, 1098, 1152, 1191, 1238, 1279, 1375, 1389, 1408, 1420, 1442, 1488, 1489, 1505, 1509, 1520, 3016, 3032, 3036, 3102, 3105, 3112, 3127, 3142, 3814, 3841
Zero-point energy: 371.3 kJ/mol
Entropy at 298.15 K (vibrations below 60 cm^-1 counted as 60): 346.0 J/(mol K)
Rotational constants (GHz): 4.686, 2.735, 2.679

**CS(=O)(=O)C[C@H](N)c1ccc(N)cc1, C9H14N2O2S**

Harmonic vibrations (cm^-1): 30, 37, 57, 83, 154, 178, 200, 217, 256, 274, 278, 318, 354, 375, 389, 416, 419, 464, 496, 532, 542, 576, 636, 651, 721, 746, 779, 810, 834, 844, 855, 861, 925, 958, 966, 981, 983, 1016, 1033, 1092, 1100, 1142, 1172, 1179, 1192, 1219, 1258, 1272, 1304, 1338, 1352, 1353, 1363, 1384, 1412, 1440, 1463, 1463, 1474, 1558, 1634, 1656, 1661, 1675, 2992, 3061, 3065, 3135, 3165, 3168, 3170, 3177, 3182, 3199, 3496, 3566, 3586, 3668
Zero-point energy: 604.3 kJ/mol
Entropy at 298.15 K (vibrations below 60 cm^-1 counted as 60): 496.3 J/(mol K)
Rotational constants (GHz): 1.638, 0.264, 0.254

**CC(=O)N[C@H]1CN[C@@H](N)Cc2ccccc21, C12H17N3O**

Harmonic vibrations (cm^-1): 35, 51, 67, 80, 85, 123, 174, 213, 235, 274, 306, 321, 329, 346, 377, 406, 418, 462, 489, 504, 554, 572, 626, 629, 647, 724, 748, 764, 773, 803, 844, 864, 888, 898, 921, 959, 966, 1002, 1004, 1012, 1022, 1059, 1070, 1091, 1104, 1143, 1150, 1178, 1188, 1213, 1218, 1229, 1252, 1268, 1295, 1307, 1322, 1340, 1357, 1377, 1395, 1401, 1409, 1420, 1475, 1479, 1484, 1488, 1494, 1510, 1528, 1534, 1625, 1641, 1653, 1742, 2962, 3028, 3042, 3051, 3056, 3074, 3113, 3138, 3152, 3171, 3176, 3192, 3207, 3508, 3512, 3601, 3646
Zero-point energy: 745.2 kJ/mol
Entropy at 298.15 K (vibrations below 60 cm^-1 counted as 60): 511.1 J/(mol K)
Rotational constants (GHz): 0.655, 0.441, 0.315

**C1C[C@H]2CCOCC[C@@H]2CN1, C9H17NO**

Harmonic vibrations (cm^-1): 107, 114, 182, 219, 270, 301, 343, 356, 379, 404, 450, 480, 529, 560, 596, 776, 808, 826, 869, 886, 912, 922, 956, 989, 1007, 1036, 1039, 1052, 1090, 1115, 1136, 1152, 1161, 1181, 1193, 1209, 1236, 1251, 1260, 1287, 1301, 1309, 1326, 1331, 1350, 1361, 1386, 1393, 1397, 1405, 1409, 1424, 1432, 1472, 1483, 1488, 1491, 1502, 1512, 1512, 1519, 2909, 2928, 2971, 2988, 3008, 3017, 3023, 3028, 3032, 3057, 3065, 3072, 3078, 3081, 3083, 3091, 3534
Zero-point energy: 678.3 kJ/mol
Entropy at 298.15 K (vibrations below 60 cm^-1 counted as 60): 397.2 J/(mol K)
Rotational constants (GHz): 2.072, 0.823, 0.636